## Bond dissociation enthalpies, calculated (gas phase, 298.15 K, some bonds left out, from a machine-learned potential, ±0.6 kcal/mol)

### O=[N+]([O-])c1ccc(C2=CC2c2cccs2)cc1

bond  radicals formed                                              bond dissociation enthalpy (kcal/mol)
C-H   O=[N+]([O-])c1ccc(C2=CC2c2cc[c]s2)cc1 + [H] (hydrogen atom)  117.7
C-C   O=[N+]([O-])c1cc[c]cc1 + [C]1=CC1c1cccs1                     115.8
C-H   O=[N+]([O-])c1[c]cc(C2=CC2c2cccs2)cc1 + [H] (hydrogen atom)  115.7
C-H   O=[N+]([O-])c1ccc(C2=CC2c2[c]ccs2)cc1 + [H] (hydrogen atom)  115.6
C-H   O=[N+]([O-])c1ccc(C2=CC2c2c[c]cs2)cc1 + [H] (hydrogen atom)  115.1
C-H   O=[N+]([O-])c1c[c]c(C2=CC2c2cccs2)cc1 + [H] (hydrogen atom)  115.0
C-H   O=[N+]([O-])c1ccc(C2=[C]C2c2cccs2)cc1 + [H] (hydrogen atom)  105.6
C-C   O=[N+]([O-])c1ccc(C2=C[CH]2)cc1 + [c]1cccs1                  103.0
C-H   O=[N+]([O-])c1ccc(C2=C[C]2c2cccs2)cc1 + [H] (hydrogen atom)  86.0

### O=[N+]([O-])c1ccc(C2C=C2)cc1

bond  radicals formed                                       bond dissociation enthalpy (kcal/mol)
C-H   O=[N+]([O-])c1[c]cc(C2C=C2)cc1 + [H] (hydrogen atom)  112.0
C-H   O=[N+]([O-])c1c[c]c(C2C=C2)cc1 + [H] (hydrogen atom)  110.4
C-H   O=[N+]([O-])c1ccc(C2[C]=C2)cc1 + [H] (hydrogen atom)  104.2
C-C   O=[N+]([O-])c1cc[c]cc1 + [CH]1C=C1                    104.1
C-H   O=[N+]([O-])c1ccc([C]2C=C2)cc1 + [H] (hydrogen atom)  86.6
C-N   O=[N+][O-] + [c]1ccc(C2C=C2)cc1                       74.4